# Geometry (computed, isolated molecules, Å, at the energy minimum)

## OCCc1ncns1, C4H6N2OS

Rotational constants (GHz): 4.132, 1.190, 0.953

14
OCCc1ncns1 C4H6N2OS
S -1.9778 1.4780 -0.1078
C -0.6334 0.4447 0.1164
C 1.8268 0.0444 -0.0724
H 1.7347 0.0857 -1.1626
H 0.8640 1.9394 0.3155
N -0.9464 -0.8011 -0.1609
O 1.8168 -1.2856 0.3902
C -2.2573 -0.8531 -0.5364
C 0.7234 0.8861 0.5623
H -2.7047 -1.7968 -0.8077
H 0.9426 -1.6383 0.1853
H 2.7940 0.4625 0.1990
N -2.9709 0.2462 -0.5685
H 0.7883 0.7878 1.6476

## C=C(C)C/C=C\COC, C8H14O

Rotational constants (GHz): 3.478, 0.718, 0.683

23
C=C(C)C/C=C\COC C8H14O
C -3.2909 0.3249 -0.3502
C 3.1381 0.8447 -0.8346
C 0.6736 0.7447 -0.5533
C 0.1056 0.8835 0.8314
H -1.5879 -1.8421 1.3521
O -3.0319 -0.6498 0.6360
C 2.1201 -1.3168 -0.1496
C 2.0521 0.1303 -0.5335
H 1.5779 -1.9280 -0.8745
C -1.6486 -0.9463 0.7347
H -4.3621 0.5026 -0.3505
H 0.7327 1.7337 -1.0101
H 4.1250 0.4036 -0.8085
H -2.9848 -0.0319 -1.3391
H 3.0638 1.8861 -1.1168
H 0.0166 0.1362 -1.1766
H -1.2494 -1.1931 -0.2537
C -0.8782 0.1650 1.3798
H 0.5795 1.6438 1.4434
H 1.6506 -1.4811 0.8213
H -2.7692 1.2615 -0.1390
H -1.1810 0.3967 2.3948
H 3.1484 -1.6680 -0.1036

## N#CCCOCc1cnsn1, C6H7N3OS

Rotational constants (GHz): 1.832, 0.581, 0.483

18
N#CCCOCc1cnsn1 C6H7N3OS
C -1.4042 -0.8008 1.2401
H -0.3195 0.6877 -1.0433
H 1.1979 0.5091 2.1972
N 0.0612 -2.7079 -1.6813
C -0.8174 0.4705 1.4916
O 1.2108 0.1188 0.2309
H 2.3134 -0.5242 -2.0028
H 0.7356 1.8963 1.2007
N -1.6821 1.3724 1.9249
N -2.7011 -0.8433 1.4924
C 0.7706 0.5973 -1.0201
H 1.2036 1.5809 -1.2265
C 1.2338 -0.3990 -2.0676
H -0.8906 -1.6720 0.8614
C 0.5937 -1.6988 -1.8654
S -3.1307 0.6346 2.0157
C 0.6344 0.8142 1.3173
H 0.9907 -0.0359 -3.0653

## O=C(C[C@H]1CO1)O/N=C/C1CCC1, C9H13NO3

Rotational constants (GHz): 3.405, 0.245, 0.237

26
O=C(C[C@H]1CO1)O/N=C/C1CCC1 C9H13NO3
C -3.5679 -3.5225 1.3820
H -1.0448 -3.3584 0.4827
H 0.2310 3.0076 -2.4003
O -2.7363 -4.2924 2.2598
H -3.4857 -3.7827 0.3341
N 0.2336 0.2413 -0.3981
O 0.1067 -1.0620 0.1577
H 3.8776 2.4268 -1.0230
H 1.9284 4.5914 -0.5787
H 2.7084 2.3988 0.3162
C 2.8274 2.5246 -0.7593
C -1.1449 -2.6587 1.3131
H -0.2837 -2.8181 1.9635
C 0.8320 2.8416 -1.5105
H 0.1795 2.7935 -0.6417
C -2.4248 -2.9152 2.0507
H -2.6165 -2.2782 2.9053
H 2.1689 1.4497 -2.5324
O -1.9554 -0.4292 0.8842
H 2.4654 4.1265 -2.2029
H 2.1111 -0.4637 -0.8467
H -4.5665 -3.3310 1.7500
C 1.3994 0.3585 -0.8965
C -1.0933 -1.2495 0.7794
C 2.0502 3.7589 -1.2658
C 1.8002 1.6423 -1.5229

## O=C(C[C@H]1CO1)O/N=C\C1CCC1, C9H13NO3

Rotational constants (GHz): 2.558, 0.292, 0.278

26
O=C(C[C@H]1CO1)O/N=C\C1CCC1 C9H13NO3
N -0.5431 0.7814 0.5410
H 3.6837 3.0314 -3.0981
C -2.1390 -3.3830 0.9776
H -1.9087 -1.9873 -0.6967
C -1.3134 -2.4039 0.1152
C 1.6200 0.7479 -0.3311
H -2.3362 0.5366 1.3242
C 1.3821 2.2146 -0.5695
H 1.1337 2.6958 0.3767
H 3.5049 2.8030 -0.6182
C -1.2894 -1.4400 1.3332
H -3.4379 -1.7279 1.5762
O 2.3512 4.1027 -1.8296
C 2.5902 2.8452 -1.1963
O 2.6294 0.1656 -0.6087
H -2.9516 -3.9197 0.4954
O 0.6167 0.0182 0.2445
C 2.7046 2.9765 -2.6427
H -0.3522 -2.7274 -0.2722
H -2.5467 -2.3701 2.9704
H -1.4952 -4.0953 1.4900
C -1.4169 0.0182 1.0741
H -0.3934 -1.6296 1.9246
H 0.5092 2.3460 -1.2080
C -2.5081 -2.1986 1.8975
H 1.9062 2.5997 -3.2697

## CN(C)[C@H]1C[C@@H](S(C)(=O)=O)OC1=O, C7H13NO4S

Rotational constants (GHz): 1.467, 0.465, 0.428

26
CN(C)[C@H]1C[C@@H](S(C)(=O)=O)OC1=O C7H13NO4S
H 1.8386 1.2519 0.7940
H -0.9821 2.6183 -1.8920
C 1.5421 2.8299 -1.0958
H 0.1005 0.7639 2.2957
H -0.6082 -3.5797 -0.2790
H 1.1255 3.7288 -1.5470
H -0.7457 -3.9818 1.4693
C 1.3162 -0.2923 -0.5408
C -0.0914 0.4125 1.2879
H -2.1964 -4.0051 0.4277
C -0.5380 1.7059 -1.4994
N 0.4552 2.0684 -0.4944
C 0.9279 0.9405 0.2786
H -0.1020 1.1442 -2.3346
O -2.2510 -1.7506 2.2290
H 2.0813 2.2691 -1.8666
H 0.4750 -1.5765 2.0781
O 0.8333 -1.4252 0.0611
H 2.2461 3.1324 -0.3216
C 0.0401 -1.1110 1.1948
H -1.3301 1.1034 -1.0584
O 1.9456 -0.3477 -1.5512
O -2.1701 -1.2511 -0.2059
H -1.0910 0.7314 1.0014
C -1.2329 -3.5339 0.6077
S -1.5884 -1.8455 0.9616